Calculated bond strengths of CNc1ccns1 (gas phase, 298.15 K, machine-learned potential, ±0.019 eV):

bond: radicals formed; bond dissociation enthalpy (eV)
- C-N: [CH3] (methyl radical) + [NH]c1ccns1; 3.024
- N-H: C[N]c1ccns1 + [H] (hydrogen atom); 3.663
- C-H: [CH2]Nc1ccns1 + [H] (hydrogen atom); 3.991
- C-N: C[NH] + [c]1ccns1; 4.490
- C-H: CNc1c[c]ns1 + [H] (hydrogen atom); 4.749
- C-H: CNc1[c]cns1 + [H] (hydrogen atom); 5.062